Effects of one substituent, calculated (isolated molecules, 298.15 K, ±0.6 kcal/mol)

Bond dissociation enthalpy

substituent: molecule, product, bond dissociation enthalpy (kcal/mol)
amino: CC(C)(C)c1cccc(C(=O)OCN)c1, CC(C)(C)c1c[c]ccc1 + NCO[C]=O, 107.9
ethyl: CCCOC(=O)c1cccc(C(C)(C)C)c1, CCCO[C]=O + CC(C)(C)c1c[c]ccc1, 107.5
hydroxy: CC(C)(C)c1cccc(C(=O)OCO)c1, CC(C)(C)c1c[c]ccc1 + O=[C]OCO, 108.9
carboxy: CC(C)(C)c1cccc(C(=O)OCC(=O)O)c1, CC(C)(C)c1c[c]ccc1 + O=[C]OCC(=O)O, 109.4
tert-butyl: CC(C)(C)COC(=O)c1cccc(C(C)(C)C)c1, CC(C)(C)CO[C]=O + CC(C)(C)c1c[c]ccc1, 107.7
acetoxy: CC(=O)OCOC(=O)c1cccc(C(C)(C)C)c1, CC(=O)OCO[C]=O + CC(C)(C)c1c[c]ccc1, 108.3
cyano: CC(C)(C)c1cccc(C(=O)OCC#N)c1, CC(C)(C)c1c[c]ccc1 + N#CCO[C]=O, 110.3
mercapto: CC(C)(C)c1cccc(C(=O)OCS)c1, CC(C)(C)c1c[c]ccc1 + O=[C]OCS, 108.7
dimethylamino: CN(C)COC(=O)c1cccc(C(C)(C)C)c1, CN(C)CO[C]=O + CC(C)(C)c1c[c]ccc1, 106.0
hydroxymethyl: CC(C)(C)c1cccc(C(=O)OCCO)c1, CC(C)(C)c1c[c]ccc1 + O=[C]OCCO, 108.2
nitro: CC(C)(C)c1cccc(C(=O)OC[N+](=O)[O-])c1, CC(C)(C)c1c[c]ccc1 + O=[C]OC[N+](=O)[O-], 111.6
bromo: CC(C)(C)c1cccc(C(=O)OCBr)c1, CC(C)(C)c1c[c]ccc1 + O=[C]OCBr, 109.1
isopropyl: CC(C)COC(=O)c1cccc(C(C)(C)C)c1, CC(C)CO[C]=O + CC(C)(C)c1c[c]ccc1, 107.6
methoxy: COCOC(=O)c1cccc(C(C)(C)C)c1, COCO[C]=O + CC(C)(C)c1c[c]ccc1, 106.5
formyl: CC(C)(C)c1cccc(C(=O)OCC=O)c1, CC(C)(C)c1c[c]ccc1 + O=[C]OCC=O, 109.6
carbamoyl: CC(C)(C)c1cccc(C(=O)OCC(N)=O)c1, CC(C)(C)c1c[c]ccc1 + NC(=O)CO[C]=O, 108.3
cyclopropyl: CC(C)(C)c1cccc(C(=O)OCC2CC2)c1, CC(C)(C)c1c[c]ccc1 + O=[C]OCC1CC1, 107.4
H: COC(=O)c1cccc(C(C)(C)C)c1, CO[C]=O + CC(C)(C)c1c[c]ccc1, 107.9
vinyl: C=CCOC(=O)c1cccc(C(C)(C)C)c1, C=CCO[C]=O + CC(C)(C)c1c[c]ccc1, 107.7
aminomethyl: CC(C)(C)c1cccc(C(=O)OCCN)c1, CC(C)(C)c1c[c]ccc1 + NCCO[C]=O, 107.5
chloro: CC(C)(C)c1cccc(C(=O)OCCl)c1, CC(C)(C)c1c[c]ccc1 + O=[C]OCCl, 108.8
methyl: CCOC(=O)c1cccc(C(C)(C)C)c1, CCO[C]=O + CC(C)(C)c1c[c]ccc1, 107.5
fluoro: CC(C)(C)c1cccc(C(=O)OCF)c1, CC(C)(C)c1c[c]ccc1 + O=[C]OCF, 108.0
methoxycarbonyl: COC(=O)COC(=O)c1cccc(C(C)(C)C)c1, COC(=O)CO[C]=O + CC(C)(C)c1c[c]ccc1, 109.2
methylsulfonyl: CC(C)(C)c1cccc(C(=O)OCS(C)(=O)=O)c1, CC(C)(C)c1c[c]ccc1 + CS(=O)(=O)CO[C]=O, 110.0
acetyl: CC(=O)COC(=O)c1cccc(C(C)(C)C)c1, CC(=O)CO[C]=O + CC(C)(C)c1c[c]ccc1, 109.3
ethynyl: C#CCOC(=O)c1cccc(C(C)(C)C)c1, C#CCO[C]=O + CC(C)(C)c1c[c]ccc1, 108.5
trifluoromethyl: CC(C)(C)c1cccc(C(=O)OCC(F)(F)F)c1, CC(C)(C)c1c[c]ccc1 + O=[C]OCC(F)(F)F, 109.8
methylthio: CSCOC(=O)c1cccc(C(C)(C)C)c1, CSCO[C]=O + CC(C)(C)c1c[c]ccc1, 107.7
acetamido: CC(=O)NCOC(=O)c1cccc(C(C)(C)C)c1, CC(=O)NCO[C]=O + CC(C)(C)c1c[c]ccc1, 108.8

substituent: molecule, product, bond dissociation enthalpy (kcal/mol)
vinyl: C=CC(NC(=O)c1ccccc1)C(C)(C)C, C=C[C](NC(=O)c1ccccc1)C(C)(C)C + [H], 84.7
H: CC(C)(C)CNC(=O)c1ccccc1, CC(C)(C)[CH]NC(=O)c1ccccc1 + [H], 94.1
carboxy: CC(C)(C)C(NC(=O)c1ccccc1)C(=O)O, CC(C)(C)[C](NC(=O)c1ccccc1)C(=O)O + [H], 91.6
acetoxy: CC(=O)OC(NC(=O)c1ccccc1)C(C)(C)C, CC(=O)O[C](NC(=O)c1ccccc1)C(C)(C)C + [H], 100.0
carbamoyl: CC(C)(C)C(NC(=O)c1ccccc1)C(N)=O, CC(C)(C)[C](NC(=O)c1ccccc1)C(N)=O + [H], 93.2
methoxy: COC(NC(=O)c1ccccc1)C(C)(C)C, CO[C](NC(=O)c1ccccc1)C(C)(C)C + [H], 99.0
acetyl: CC(=O)C(NC(=O)c1ccccc1)C(C)(C)C, CC(=O)[C](NC(=O)c1ccccc1)C(C)(C)C + [H], 89.5
cyano: CC(C)(C)C(C#N)NC(=O)c1ccccc1, CC(C)(C)[C](C#N)NC(=O)c1ccccc1 + [H], 89.9
hydroxymethyl: CC(C)(C)C(CO)NC(=O)c1ccccc1, CC(C)(C)[C](CO)NC(=O)c1ccccc1 + [H], 91.4
acetamido: CC(=O)NC(NC(=O)c1ccccc1)C(C)(C)C, CC(=O)N[C](NC(=O)c1ccccc1)C(C)(C)C + [H], 94.9
methylthio: CSC(NC(=O)c1ccccc1)C(C)(C)C, CS[C](NC(=O)c1ccccc1)C(C)(C)C + [H], 94.9
formyl: CC(C)(C)C(C=O)NC(=O)c1ccccc1, CC(C)(C)[C](C=O)NC(=O)c1ccccc1 + [H], 83.9
bromo: CC(C)(C)C(Br)NC(=O)c1ccccc1, CC(C)(C)[C](Br)NC(=O)c1ccccc1 + [H], 99.1
methoxycarbonyl: COC(=O)C(NC(=O)c1ccccc1)C(C)(C)C, COC(=O)[C](NC(=O)c1ccccc1)C(C)(C)C + [H], 92.7
dimethylamino: CN(C)C(NC(=O)c1ccccc1)C(C)(C)C, CN(C)[C](NC(=O)c1ccccc1)C(C)(C)C + [H], 96.8
aminomethyl: CC(C)(C)C(CN)NC(=O)c1ccccc1, CC(C)(C)[C](CN)NC(=O)c1ccccc1 + [H], 94.5
chloro: CC(C)(C)C(Cl)NC(=O)c1ccccc1, CC(C)(C)[C](Cl)NC(=O)c1ccccc1 + [H], 98.8
amino: CC(C)(C)C(N)NC(=O)c1ccccc1, CC(C)(C)[C](N)NC(=O)c1ccccc1 + [H], 91.7
methyl: CC(NC(=O)c1ccccc1)C(C)(C)C, C[C](NC(=O)c1ccccc1)C(C)(C)C + [H], 95.4
mercapto: CC(C)(C)C(S)NC(=O)c1ccccc1, CC(C)(C)[C](S)NC(=O)c1ccccc1 + [H], 91.9
ethynyl: C#CC(NC(=O)c1ccccc1)C(C)(C)C, C#C[C](NC(=O)c1ccccc1)C(C)(C)C + [H], 88.1
nitro: CC(C)(C)C(NC(=O)c1ccccc1)[N+](=O)[O-], CC(C)(C)[C](NC(=O)c1ccccc1)[N+](=O)[O-] + [H], 94.1
trifluoromethyl: CC(C)(C)C(NC(=O)c1ccccc1)C(F)(F)F, CC(C)(C)[C](NC(=O)c1ccccc1)C(F)(F)F + [H], 99.3
hydroxy: CC(C)(C)C(O)NC(=O)c1ccccc1, CC(C)(C)[C](O)NC(=O)c1ccccc1 + [H], 91.5
tert-butyl: CC(C)(C)C(NC(=O)c1ccccc1)C(C)(C)C, CC(C)(C)[C](NC(=O)c1ccccc1)C(C)(C)C + [H], 96.5
methylsulfonyl: CC(C)(C)C(NC(=O)c1ccccc1)S(C)(=O)=O, CC(C)(C)[C](NC(=O)c1ccccc1)S(C)(=O)=O + [H], 96.9
isopropyl: CC(C)C(NC(=O)c1ccccc1)C(C)(C)C, CC(C)[C](NC(=O)c1ccccc1)C(C)(C)C + [H], 95.8
ethyl: CCC(NC(=O)c1ccccc1)C(C)(C)C, CC[C](NC(=O)c1ccccc1)C(C)(C)C + [H], 95.7
fluoro: CC(C)(C)C(F)NC(=O)c1ccccc1, CC(C)(C)[C](F)NC(=O)c1ccccc1 + [H], 101.2
cyclopropyl: CC(C)(C)C(NC(=O)c1ccccc1)C1CC1, CC(C)(C)[C](NC(=O)c1ccccc1)C1CC1 + [H], 96.8

Proton affinity

substituent: molecule, product, proton affinity (kcal/mol)
fluoro: N#Cc1cncc(F)c1, N#Cc1c[nH+]cc(F)c1, 202.9
trifluoromethyl: N#Cc1cncc(C(F)(F)F)c1, N#Cc1c[nH+]cc(C(F)(F)F)c1, 200.8
cyano: N#Cc1cncc(C#N)c1, N#Cc1c[nH+]cc(C#N)c1, 196.9
methylsulfonyl: CS(=O)(=O)c1cncc(C#N)c1, CS(=O)(=O)c1c[nH+]cc(C#N)c1, 202.5
H: N#Cc1cccnc1, N#Cc1ccc[nH+]c1, 208.9
acetamido: CC(=O)Nc1cncc(C#N)c1, CC(=O)Nc1c[nH+]cc(C#N)c1, 215.2
ethynyl: C#Cc1cncc(C#N)c1, C#Cc1c[nH+]cc(C#N)c1, 208.0
mercapto: N#Cc1cncc(S)c1, N#Cc1c[nH+]cc(S)c1, 208.8
phenyl: N#Cc1cncc(-c2ccccc2)c1, N#Cc1c[nH+]cc(-c2ccccc2)c1, 214.4
methylthio: CSc1cncc(C#N)c1, CSc1c[nH+]cc(C#N)c1, 212.9
benzyl: N#Cc1cncc(Cc2ccccc2)c1, N#Cc1c[nH+]cc(Cc2ccccc2)c1, 216.0
dimethylamino: CN(C)c1cncc(C#N)c1, CN(C)c1c[nH+]cc(C#N)c1, 221.0
isopropyl: CC(C)c1cncc(C#N)c1, CC(C)c1c[nH+]cc(C#N)c1, 214.4
amino: N#Cc1cncc(N)c1, N#Cc1c[nH+]cc(N)c1, 215.6
bromo: N#Cc1cncc(Br)c1, N#Cc1c[nH+]cc(Br)c1, 205.0
hydroxymethyl: N#Cc1cncc(CO)c1, N#Cc1c[nH+]cc(CO)c1, 214.5
carbamoyl: N#Cc1cncc(C(N)=O)c1, N#Cc1c[nH+]cc(C(N)=O)c1, 207.8
nitro: N#Cc1cncc([N+](=O)[O-])c1, N#Cc1c[nH+]cc([N+](=O)[O-])c1, 196.5
aminomethyl: N#Cc1cncc(CN)c1, N#Cc1c[nH+]cc(CN)c1, 215.8
acetoxy: CC(=O)Oc1cncc(C#N)c1, CC(=O)Oc1c[nH+]cc(C#N)c1, 211.2
hydroxy: N#Cc1cncc(O)c1, N#Cc1c[nH+]cc(O)c1, 209.7
ethyl: CCc1cncc(C#N)c1, CCc1c[nH+]cc(C#N)c1, 213.5
formyl: N#Cc1cncc(C=O)c1, N#Cc1c[nH+]cc(C=O)c1, 203.8
vinyl: C=Cc1cncc(C#N)c1, C=Cc1c[nH+]cc(C#N)c1, 211.9
chloro: N#Cc1cncc(Cl)c1, N#Cc1c[nH+]cc(Cl)c1, 204.3
methoxy: COc1cncc(C#N)c1, COc1c[nH+]cc(C#N)c1, 213.1
cyclopropyl: N#Cc1cncc(C2CC2)c1, N#Cc1c[nH+]cc(C2CC2)c1, 214.9
tert-butyl: CC(C)(C)c1cncc(C#N)c1, CC(C)(C)c1c[nH+]cc(C#N)c1, 215.8
methyl: Cc1cncc(C#N)c1, Cc1c[nH+]cc(C#N)c1, 212.5
acetyl: CC(=O)c1cncc(C#N)c1, CC(=O)c1c[nH+]cc(C#N)c1, 207.5
methoxycarbonyl: COC(=O)c1cncc(C#N)c1, COC(=O)c1c[nH+]cc(C#N)c1, 208.6
carboxy: N#Cc1cncc(C(=O)O)c1, N#Cc1c[nH+]cc(C(=O)O)c1, 205.8